Electron affinities of radicals, calculated (isolated molecules, 298.15 K, ±0.5 kcal/mol)

radical: anion | electron affinity (kcal/mol)
[CH2]C(=O)N1CCC(c2ccccc2)CC1: [CH2-]C(=O)N1CCC(c2ccccc2)CC1 | 39.2
CC(=O)[CH]NC(=O)C(N)[N+](=O)[O-]: CC(=O)[CH-]NC(=O)C(N)[N+](=O)[O-] | 51.0
[CH2]C(=O)CNC(=O)C(N)[N+](=O)[O-]: [CH2-]C(=O)CNC(=O)C(N)[N+](=O)[O-] | 62.2
CC[N]S(=O)(=O)c1cccc(C(=O)OC)c1: CC[N-]S(=O)(=O)c1cccc(C(=O)OC)c1 | 75.1
N#Cc1ccc(C2=N[N]C=C2)cc1: N#Cc1ccc(-c2cc[n-]n2)cc1 | 79.5
CC(=O)C[N]C(=O)C(N)[N+](=O)[O-]: CC(=O)C[N-]C(=O)C(N)[N+](=O)[O-] | 87.9
[NH]S(=O)(=O)c1nncc(Br)n1: [NH-]S(=O)(=O)c1nncc(Br)n1 | 88.9